Computed effects of one substituent (isolated molecules, 298.15 K, from a machine-learned potential, ±2 kJ/mol)

Bond dissociation enthalpy:

substituent: molecule, product, bond dissociation enthalpy (kJ/mol)
H: C=C=CCC=O, [CH]=C=C + [CH2]C=O, 301.4
methoxymethyl: COCC=C=CCC=O, [CH]=C=CCOC + [CH2]C=O, 302.0
4-pyridyl: O=CCC=C=Cc1ccncc1, [CH2]C=O + [CH]=C=Cc1ccncc1, 280.0
4-methylphenyl: Cc1ccc(C=C=CCC=O)cc1, [CH]=C=Cc1ccc(C)cc1 + [CH2]C=O, 275.7
cyanomethyl: N#CCC=C=CCC=O, [CH]=C=CCC#N + [CH2]C=O, 303.3

substituent: molecule, product, bond dissociation enthalpy (kJ/mol)
nitro: N#Cc1ccc(-c2cccc([N+](=O)[O-])c2)cc1, N#Cc1ccc(-c2[c]c([N+](=O)[O-])ccc2)cc1 + [H], 482.8
acetamido: CC(=O)Nc1cccc(-c2ccc(C#N)cc2)c1, CC(=O)Nc1[c]c(-c2ccc(C#N)cc2)ccc1 + [H], 470.1
H: N#Cc1ccc(-c2ccccc2)cc1 ((4-cyanophenyl)benzene), N#Cc1ccc(-c2[c]cccc2)cc1 + [H], 471.0
vinyl: C=Cc1cccc(-c2ccc(C#N)cc2)c1, C=Cc1[c]c(-c2ccc(C#N)cc2)ccc1 + [H], 468.9
propynyl: CC#Cc1cccc(-c2ccc(C#N)cc2)c1, CC#Cc1[c]c(-c2ccc(C#N)cc2)ccc1 + [H], 475.7

Deprotonation enthalpy:

substituent: molecule, product, deprotonation enthalpy (kJ/mol)
fluoromethyl: C[Si](C)(C)C(O)CCF, C[Si](C)(C)C([O-])CCF, 1526.8
methylthio: CSCC(O)[Si](C)(C)C, CSCC([O-])[Si](C)(C)C, 1533.3
isopropenyl: C=C(C)CC(O)[Si](C)(C)C, C=C(C)CC([O-])[Si](C)(C)C, 1538.9
aminomethyl: C[Si](C)(C)C(O)CCN, C[Si](C)(C)C([O-])CCN, 1538.4
methoxy: COCC(O)[Si](C)(C)C, COCC([O-])[Si](C)(C)C, 1541.9